## Conformers of Cc1ccc(/C=C\C=C\B(O)O)cc1, calculated (gas phase, atoms numbered as in the SMILES, hydrogens last, ±0.4 kJ/mol)

conformer: shape | ΔE (kJ/mol)
1: C4-C5-C6-C7 145°; C6-C7-C8-C9 173°; C8-C9-B10-O11 0°; C9-B10-O11-H24 -179°; C9-B10-O12-H25 0° | 0.0
2: C4-C5-C6-C7 141°; C6-C7-C8-C9 174°; C8-C9-B10-O11 -4°; C9-B10-O11-H24 -1°; C9-B10-O12-H25 -180° | 0.4
3: C4-C5-C6-C7 43°; C6-C7-C8-C9 -176°; C8-C9-B10-O11 -179°; C9-B10-O11-H24 180°; C9-B10-O12-H25 1° | 0.5
4: C4-C5-C6-C7 141°; C6-C7-C8-C9 176°; C8-C9-B10-O11 -178°; C9-B10-O11-H24 0°; C9-B10-O12-H25 0° | 9.6
5: C4-C5-C6-C7 -38°; C6-C7-C8-C9 174°; C8-C9-B10-O11 -179°; C9-B10-O11-H24 -180°; C9-B10-O12-H25 -180° | 10.5